**Geometry and vibrations (computed, isolated molecules, Å, at the energy minimum)**

**C1CC[C@H]2OCC[C@H]2C1, C8H14O**

23
C8H14O
C -0.10 1.96 -0.51
C 1.00 1.26 -1.31
C 0.52 -0.10 -1.79
C -0.01 -0.96 -0.66
O 1.08 -1.38 0.17
C 0.58 -1.67 1.48
C -0.90 -1.24 1.49
C -0.97 -0.27 0.31
C -0.48 1.12 0.70
H 0.23 2.95 -0.20
H -0.98 2.10 -1.15
H 1.30 1.87 -2.16
H 1.88 1.13 -0.67
H 1.32 -0.65 -2.29
H -0.29 0.03 -2.51
H -0.51 -1.85 -1.08
H 1.17 -1.11 2.20
H 0.70 -2.73 1.69
H -1.55 -2.10 1.32
H -1.19 -0.78 2.44
H -1.97 -0.21 -0.11
H -1.24 1.62 1.30
H 0.41 1.02 1.34

Frequencies (harmonic, cm-1): 101, 161, 176, 294, 326, 361, 414, 475, 607, 693, 701, 789, 823, 833, 875, 898, 920, 938, 950, 1011, 1024, 1049, 1061, 1072, 1110, 1110, 1153, 1190, 1207, 1218, 1243, 1272, 1291, 1306, 1326, 1351, 1356, 1374, 1383, 1392, 1396, 1406, 1419, 1479, 1489, 1495, 1500, 1506, 1539, 2969, 3014, 3026, 3030, 3039, 3040, 3052, 3062, 3075, 3076, 3079, 3084, 3091, 3112
Zero-point energy: 555 kJ/mol
Entropy at 298.15 K (vibrations below 60 cm^-1 counted as 60): 360.2 J/(mol K)
Rotational constants (GHz): 2.786, 1.553, 1.239

**C1CC[C@H]2OCC[C@@H]2C1, C8H14O**

23
C8H14O
C 0.47 -1.40 -1.53
C 1.15 -0.07 -1.87
C 0.39 1.14 -1.31
C 0.21 0.92 0.17
O -0.54 1.93 0.82
C -1.08 1.35 2.02
C -0.83 -0.16 1.95
C -0.55 -0.36 0.46
C 0.22 -1.57 -0.03
H 1.06 -2.23 -1.92
H -0.50 -1.45 -2.05
H 1.25 0.03 -2.95
H 2.16 -0.08 -1.46
H -0.59 1.23 -1.78
H 0.94 2.06 -1.51
H 1.21 0.85 0.64
H -0.59 1.81 2.88
H -2.14 1.59 2.05
H 0.05 -0.44 2.53
H -1.67 -0.74 2.32
H -1.49 -0.30 -0.08
H -0.32 -2.49 0.17
H 1.18 -1.63 0.50

Frequencies (harmonic, cm-1): 84, 169, 198, 321, 329, 344, 425, 475, 519, 592, 679, 802, 831, 850, 875, 883, 935, 950, 958, 1007, 1019, 1069, 1078, 1105, 1115, 1143, 1170, 1180, 1220, 1222, 1254, 1272, 1277, 1303, 1326, 1343, 1350, 1371, 1377, 1381, 1392, 1414, 1428, 1491, 1493, 1499, 1503, 1509, 1535, 2930, 3007, 3021, 3024, 3028, 3041, 3041, 3053, 3076, 3080, 3085, 3085, 3096, 3116
Zero-point energy: 555 kJ/mol
Entropy at 298.15 K (vibrations below 60 cm^-1 counted as 60): 362.0 J/(mol K)
Rotational constants (GHz): 3.064, 1.404, 1.036